Calculated conformers (gas phase, atoms numbered as in the SMILES, hydrogens last, ±0.4 kJ/mol)

CC[C@H]1CC[C@H](OC)[C@@H](O)C1

| conformer | shape | ΔE (kJ/mol) |
| --- | --- | --- |
| 1 | C1-C2-C3-C4 174°; C5-C6-O7-C8 75°; C6-C9-O10-H27 -49°; C2 on C3 equatorial; O7 on C6 equatorial; O10 on C9 equatorial; hydrogen bond O10-H···O7 2.27 Å | 0.0 |
| 2 | C1-C2-C3-C4 63°; C5-C6-O7-C8 75°; C6-C9-O10-H27 -49°; C2 on C3 equatorial; O7 on C6 equatorial; O10 on C9 equatorial; hydrogen bond O10-H···O7 2.27 Å | 0.2 |
| 3 | C1-C2-C3-C4 -63°; C5-C6-O7-C8 75°; C6-C9-O10-H27 -48°; C2 on C3 equatorial; O7 on C6 equatorial; O10 on C9 equatorial; hydrogen bond O10-H···O7 2.26 Å | 3.5 |
| 4 | C1-C2-C3-C4 174°; C5-C6-O7-C8 -52°; C6-C9-O10-H27 -37°; C2 on C3 equatorial; O7 on C6 equatorial; O10 on C9 equatorial; hydrogen bond O10-H···O7 2.23 Å | 9.5 |
| 5 | C1-C2-C3-C4 -63°; C5-C6-O7-C8 -51°; C6-C9-O10-H27 -37°; C2 on C3 equatorial; O7 on C6 equatorial; O10 on C9 equatorial; hydrogen bond O10-H···O7 2.23 Å | 12.9 |

CC[C@H]1CC[C@H](OC)C[C@@H]1C

| conformer | shape | ΔE (kJ/mol) |
| --- | --- | --- |
| 1 | C1-C2-C3-C4 58°; C5-C6-O7-C8 76°; C2 on C3 equatorial; O7 on C6 equatorial; C11 on C10 equatorial | 0.0 |
| 2 | C1-C2-C3-C4 -69°; C5-C6-O7-C8 74°; C2 on C3 equatorial; O7 on C6 equatorial; C11 on C10 equatorial | 0.2 |
| 3 | C1-C2-C3-C4 -69°; C5-C6-O7-C8 164°; C2 on C3 equatorial; O7 on C6 equatorial; C11 on C10 equatorial | 0.3 |
| 4 | C1-C2-C3-C4 139°; C5-C6-O7-C8 164°; C2 on C3 equatorial; O7 on C6 equatorial; C11 on C10 equatorial | 5.5 |
| 5 | C1-C2-C3-C4 140°; C5-C6-O7-C8 74°; C2 on C3 equatorial; O7 on C6 equatorial; C11 on C10 equatorial | 5.6 |

CC[C@H]1CC[C@@H](OC)C[C@@H]1C

| conformer | shape | ΔE (kJ/mol) |
| --- | --- | --- |
| 1 | C1-C2-C3-C4 -70°; C5-C6-O7-C8 -171°; C2 on C3 equatorial; O7 on C6 axial; C11 on C10 equatorial | 0.0 |
| 2 | C1-C2-C3-C4 57°; C5-C6-O7-C8 -74°; C2 on C3 equatorial; O7 on C6 axial; C11 on C10 equatorial | 0.2 |
| 3 | C1-C2-C3-C4 138°; C5-C6-O7-C8 -171°; C2 on C3 equatorial; O7 on C6 axial; C11 on C10 equatorial | 5.5 |
| 4 | C1-C2-C3-C4 61°; C5-C6-O7-C8 57°; C2 on C3 axial; O7 on C6 equatorial; C11 on C10 axial | 17.1 |

CN(C)[C@H]1C[C@H](CN)CC[C@H]1C(C)(C)C

| conformer | shape | ΔE (kJ/mol) |
| --- | --- | --- |
| 1 | C1-N2-C4-C5 -50°; C5-C6-C7-N8 63°; C6-C7-N8-H28 -72°; C10-C11-C12-C13 175°; N2 on C4 axial; C7 on C6 equatorial; C12 on C11 equatorial | 0.0 |
| 2 | C1-N2-C4-C5 -51°; C5-C6-C7-N8 63°; C6-C7-N8-H28 57°; C10-C11-C12-C13 175°; N2 on C4 axial; C7 on C6 equatorial; C12 on C11 equatorial | 0.6 |
| 3 | C1-N2-C4-C5 75°; C5-C6-C7-N8 -61°; C6-C7-N8-H28 78°; C10-C11-C12-C13 -68°; N2 on C4 axial; C7 on C6 equatorial; C12 on C11 equatorial | 3.5 |
| 4 | C1-N2-C4-C5 158°; C5-C6-C7-N8 172°; C6-C7-N8-H28 65°; C10-C11-C12-C13 -149°; N2 on C4 equatorial; C7 on C6 axial; C12 on C11 axial | 18.4 |
| 5 | C1-N2-C4-C5 27°; C5-C6-C7-N8 175°; C6-C7-N8-H28 -172°; C10-C11-C12-C13 48°; N2 on C4 axial; C7 on C6 equatorial; C12 on C11 equatorial | 19.7 |